# Proton affinities of CCC(=S)OC (calculated, isolated molecules, 298.15 K, machine-learned potential, ±0.4 kcal/mol)

ion formed,atom,proton affinity (kcal/mol)
CCC(=[SH+])OC,S,204.2
CCC(=S)[OH+]C,O,175.8